Molecules in contact, calculated (gas phase, best geometry found, against the relaxed molecules far apart, from a machine-learned potential, ±0.1 kcal/mol)

| pair | binding energy (kcal/mol) | closest contact |
| --- | --- | --- |
| fluorine (FF) with chlorine (ClCl) | 0.7 | F···Cl 3.09 Å |
| C#CC[C@@H](N)O with methane (C) | 1.1 | H···H 2.70 Å |
| tetrahydrofuran (C1CCOC1) with chlorine (ClCl) | 5.3 | O···Cl 2.59 Å |
| O=CC[C@@H](O)Br with OC=O | 7.6 | O···H 1.79 Å |

4
FF and ClCl, binding energy 0.7 kcal/mol
F -1.915 1.581 0.772
F -0.722 0.832 0.650
Cl 1.747 -0.963 0.152
Cl 0.890 -1.449 -1.574

18
C#CC[C@@H](N)O and C, binding energy 1.1 kcal/mol
C 1.180 -2.496 -0.293
C 0.985 -1.475 0.318
C 0.659 -0.252 1.045
C -0.826 -0.196 1.403
N -1.109 1.049 2.045
O -1.629 -0.339 0.236
H 1.378 -3.393 -0.824
H 0.899 0.615 0.426
H 1.245 -0.186 1.960
H -1.058 -1.001 2.104
H -2.076 1.073 2.335
H -0.976 1.807 1.387
H -1.345 -1.135 -0.225
C 0.533 1.186 -2.384
H -0.424 1.060 -1.886
H 1.126 0.285 -2.251
H 0.375 1.364 -3.443
H 1.061 2.034 -1.954

15
C1CCOC1 and ClCl, binding energy 5.3 kcal/mol
C 0.081 0.151 1.492
C 0.887 0.855 0.403
C 1.131 -0.290 -0.561
O -0.086 -1.039 -0.560
C -0.766 -0.834 0.689
H -0.528 0.829 2.084
H 0.751 -0.383 2.166
H 0.285 1.622 -0.084
H 1.806 1.307 0.769
H 1.325 0.021 -1.585
H 1.953 -0.926 -0.219
H -1.756 -0.433 0.467
H -0.882 -1.796 1.188
Cl -2.661 0.911 -3.823
Cl -1.542 0.005 -2.426